Conformers, computed (gas phase, atoms numbered as in the SMILES, hydrogens last, ±0.1 kcal/mol)

O/N=C(\CCl)Cc1ccccc1

conformer: shape | energy above the lowest (kcal/mol)
1: H13-O1-N2-C3 -178°; N2-C3-C4-Cl5 120°; N2-C3-C6-C7 119°; C3-C6-C7-C8 108° | 0.00
2: H13-O1-N2-C3 -179°; N2-C3-C4-Cl5 -81°; N2-C3-C6-C7 120°; C3-C6-C7-C8 -69° | 1.72

N#CNC(=S)NC#N

1: C2-N3-C4-S5 0°; N3-C4-N6-C7 0° | 0.00
2: C2-N3-C4-S5 -151°; N3-C4-N6-C7 29° | 3.36
3: C2-N3-C4-S5 179°; N3-C4-N6-C7 0° | 4.45
4: C2-N3-C4-S5 0°; N3-C4-N6-C7 -179° | 5.01

C#CC/C=C/C(C)(C)C

1: C2-C3-C4-C5 0°; C4-C5-C6-C7 0° | 0.00
2: C2-C3-C4-C5 -121°; C4-C5-C6-C7 -119° | 0.43

C#CC/C=C\C(C)(C)C

1: C2-C3-C4-C5 -111°; C4-C5-C6-C7 175° | 0.00
2: C2-C3-C4-C5 81°; C4-C5-C6-C7 137° | 0.31
3: C2-C3-C4-C5 86°; C4-C5-C6-C7 133° | 0.32
4: C2-C3-C4-C5 -101°; C4-C5-C6-C7 -123° | 0.43
5: C2-C3-C4-C5 179°; C4-C5-C6-C7 0° | 0.83

CC/C=C/C=N/CC

1: C1-C2-C3-C4 -1°; C3-C4-C5-N6 -180°; C5-N6-C7-C8 120° | 0.00
2: C1-C2-C3-C4 -119°; C3-C4-C5-N6 180°; C5-N6-C7-C8 120° | 0.01
3: C1-C2-C3-C4 -117°; C3-C4-C5-N6 -179°; C5-N6-C7-C8 -119° | 0.02
4: C1-C2-C3-C4 -118°; C3-C4-C5-N6 -180°; C5-N6-C7-C8 180° | 1.84

CC/C=C/C=N\CC

1: C1-C2-C3-C4 0°; C3-C4-C5-N6 180°; C5-N6-C7-C8 -180° | 0.00
2: C1-C2-C3-C4 1°; C3-C4-C5-N6 -179°; C5-N6-C7-C8 -90° | 0.01
3: C1-C2-C3-C4 -118°; C3-C4-C5-N6 -180°; C5-N6-C7-C8 -179° | 0.10
4: C1-C2-C3-C4 119°; C3-C4-C5-N6 -179°; C5-N6-C7-C8 -91° | 0.10
5: C1-C2-C3-C4 120°; C3-C4-C5-N6 45°; C5-N6-C7-C8 -108° | 3.60